Calculated proton affinities (isolated molecules, 298.15 K, from a machine-learned potential, ±2 kJ/mol):

CS(=O)(=O)C(Br)COC(F)(F)F

{"ion_formed": "CS(=O)(=[OH+])C(Br)COC(F)(F)F", "atom": "O", "proton_affinity_kj_per_mol": 793.8}

C=CCOCC=CC(=O)OC

{"ion_formed": "C=CCOCC=CC(=[OH+])OC", "atom": "O", "proton_affinity_kj_per_mol": 860.6}